**Reaction enthalpies from bond strengths (calculated, isolated molecules, 298.15 K, bond dissociation enthalpies in kJ/mol, ±2 kJ/mol)**

N#CN1CCC(N)CC1 + CCl -> CC#N + NC1CCN(Cl)CC1: ΔH 54 kJ/mol
  broken: C-N in N#CN1CCC(N)CC1 466, C-Cl in CCl 350
  formed: C-C in CC#N 512, N-Cl in NC1CCN(Cl)CC1 250

CC#CCC(=C=O)CO + F -> CC#CF + CC(=C=O)CO: ΔH 124 kJ/mol
  broken: C-C in CC#CCC(=C=O)CO 474, F-H in F 570
  formed: C-F in CC#CF 538, C-H in CC(=C=O)CO 382